**Enthalpies of homolysis, calculated (isolated molecules, 298.15 K, some bonds left out, ±2 kJ/mol)**

CC(C)(C)N1CCC([N+](=O)[O-])C1:

bond: radicals formed; enthalpy of homolysis (kJ/mol)
C-N: CC(C)(C)N1C[CH]CC1 + O=[N+][O-]; 254.2
C-N: C[C](C)C + O=[N+]([O-])C1CC[N]C1; 315.0
C-C: [CH3] + C[C](C)N1CCC([N+](=O)[O-])C1; 339.7
C-H: CC(C)(C)N1[CH]C([N+](=O)[O-])CC1 + [H]; 357.8
C-H: CC(C)(C)N1[CH]CC([N+](=O)[O-])C1 + [H]; 376.5
C-H: CC(C)(C)N1CC[C]([N+](=O)[O-])C1 + [H]; 388.0
C-H: CC(C)(C)N1C[CH]C([N+](=O)[O-])C1 + [H]; 409.7
C-H: [CH2]C(C)(C)N1CCC([N+](=O)[O-])C1 + [H]; 426.6

CC(C)C1CCN(Br)C1:

Br-N: CC(C)C1CC[N]C1 + [Br]; 190.3
C-C: C[CH]C + BrN1C[CH]CC1; 360.0
C-C: [CH3] + C[CH]C1CCN(Br)C1; 370.9
C-H: CC(C)[C]1CCN(Br)C1 + [H]; 404.5
C-H: C[C](C)C1CCN(Br)C1 + [H]; 407.4
C-H: CC(C)C1[CH]CN(Br)C1 + [H]; 410.7
C-H: [CH2]C(C)C1CCN(Br)C1 + [H]; 427.0

CC(C)C1CCN(C#N)C1:

C-C: C[CH]C + N#CN1C[CH]CC1; 361.7
C-C: [CH3] + C[CH]C1CCN(C#N)C1; 370.8
C-H: CC(C)C1C[CH]N(C#N)C1 + [H]; 388.9
C-H: CC(C)C1[CH]N(C#N)CC1 + [H]; 389.2
C-H: CC(C)[C]1CCN(C#N)C1 + [H]; 406.0
C-H: C[C](C)C1CCN(C#N)C1 + [H]; 408.9
C-H: CC(C)C1[CH]CN(C#N)C1 + [H]; 415.5
C-H: [CH2]C(C)C1CCN(C#N)C1 + [H]; 427.4
C-N: CC(C)C1CC[N]C1 + [C]#N; 454.8

CC(C)C1CCN(C(C)(C)C)C1:

C-N: CC(C)C1CC[N]C1 + C[C](C)C; 310.6
C-C: C[C](C)N1CCC(C(C)C)C1 + [CH3]; 333.6
C-C: C[CH]C + CC(C)(C)N1C[CH]CC1; 356.8
C-C: [CH3] + C[CH]C1CCN(C(C)(C)C)C1; 370.3
C-H: CC(C)C1[CH]N(C(C)(C)C)CC1 + [H]; 373.0
C-H: CC(C)C1C[CH]N(C(C)(C)C)C1 + [H]; 374.8
C-H: CC(C)[C]1CCN(C(C)(C)C)C1 + [H]; 401.4
C-H: C[C](C)C1CCN(C(C)(C)C)C1 + [H]; 406.2
C-H: CC(C)C1[CH]CN(C(C)(C)C)C1 + [H]; 410.0
C-H: [CH2]C(C)C1CCN(C(C)(C)C)C1 + [H]; 425.2
C-H: [CH2]C(C)(C)N1CCC(C(C)C)C1 + [H]; 427.3